**Proton affinities, calculated (isolated molecules, 298.15 K, machine-learned potential, ±2 kJ/mol)**

**CN(C)C(N)C(=O)OCF**

ion formed	atom	proton affinity (kJ/mol)
C[NH+](C)C(N)C(=O)OCF	N	953
CN(C)C([NH3+])C(=O)OCF	N	910

**CC(=N)OCS**

ion formed	atom	proton affinity (kJ/mol)
CC(=[NH2+])OCS	N	925
CC(=N)OC[SH2+]	S	775
CC(=N)[OH+]CS	O	763

**CP(C)(=O)CCCCCl**

ion formed	atom	proton affinity (kJ/mol)
CP(C)(=[OH+])CCCCCl	O	945

**C#Cc1cc(OC(C)=O)nc(C(C)=O)c1**

ion formed	atom	proton affinity (kJ/mol)
C#Cc1cc(OC(C)=O)[nH+]c(C(C)=O)c1	N	937
C#Cc1cc(OC(C)=O)nc(C(C)=[OH+])c1	O	876

**FC(F)C1CCCO1**

ion formed	atom	proton affinity (kJ/mol)
FC(F)C1CCC[OH+]1	O	802

**C[Si](C)(C)N(O)c1c(F)c[nH]c1N**

ion formed	atom	proton affinity (kJ/mol)
C[Si](C)(C)[NH+](O)c1c(F)c[nH]c1N	N	939
C[Si](C)(C)N(O)c1c(F)c[nH]c1[NH3+]	N	900